## Bond lengths and angles of C=CC[C@@](C)(C[C@@H](Cl)Sc1ccc[nH]1)c1cncnn1 (calculated, gas phase, atoms numbered as in the SMILES, hydrogens last)

bond: length (Å)
- C1=C2: 1.332
- C2-C3: 1.496
- C3-C4: 1.550
- C4-C5: 1.527
- C4-C6: 1.545
- C6-C7: 1.523
- C7-Cl8: 1.801
- C7-S9: 1.815
- S9-C10: 1.736
- C10:C11: 1.382
- C11:C12: 1.415
- C12:C13: 1.378
- C13:N14: 1.360
- C4-C15: 1.516
- C15:C16: 1.400
- C16:N17: 1.323
- N17:C18: 1.336
- C18:N19: 1.328
- N19:N20: 1.329
- N14:C10: 1.376
- N20:C15: 1.331

angle: value (degrees)
- C1-C2-C3: 124.2
- C2-C3-C4: 114.1
- C3-C4-C5: 109.0
- C3-C4-C6: 105.8
- C3-C4-C15: 108.6
- C5-C4-C6: 110.7
- C5-C4-C15: 111.9
- C6-C4-C15: 110.6
- C4-C6-C7: 116.1
- C6-C7-Cl8: 108.7
- C6-C7-S9: 115.8
- Cl8-C7-S9: 111.1
- C7-S9-C10: 102.6
- S9-C10-C11: 131.8